## Bond lengths and angles of O=S(=O)(Nc1ncnc2oncc12)c1ccc(F)cn1 (calculated, gas phase, atoms numbered as in the SMILES, hydrogens last)

bond: length (Å)
- O1=S2: 1.420
- S2=O3: 1.423
- S2-N4: 1.638
- N4-C5: 1.387
- C5:N6: 1.332
- N6:C7: 1.338
- C7:N8: 1.328
- N8:C9: 1.323
- C9:O10: 1.335
- O10:N11: 1.413
- N11:C12: 1.299
- C12:C13: 1.433
- S2-C14: 1.773
- C14:C15: 1.386
- C15:C16: 1.390
- C16:C17: 1.380
- C17-F18: 1.332
- C17:C19: 1.390
- C19:N20: 1.329
- C13:C5: 1.399
- N20:C14: 1.330
- C13:C9: 1.394

angle: value (degrees)
- O1-S2-O3: 122.5
- O1-S2-N4: 108.3
- O1-S2-C14: 108.2
- O3-S2-N4: 104.8
- O3-S2-C14: 107.2
- N4-S2-C14: 104.5
- S2-N4-C5: 131.5
- N4-C5-N6: 112.4
- N4-C5-C13: 127.6
- N6-C5-C13: 120.0
- C5-N6-C7: 118.4
- N6-C7-N8: 127.9
- C7-N8-C9: 111.6
- N8-C9-O10: 121.9